## Computed bond lengths and angles of O=C(Cc1nnsn1)[C@]12CCCN[C@H]1CCN2 (gas phase, atoms numbered as in the SMILES, hydrogens last)

{"bond": "O1=C2", "length_angstrom": 1.209}
{"bond": "C2-C3", "length_angstrom": 1.522}
{"bond": "C3-C4", "length_angstrom": 1.485}
{"bond": "C4:N5", "length_angstrom": 1.371}
{"bond": "N5:N6", "length_angstrom": 1.294}
{"bond": "N6:S7", "length_angstrom": 1.654}
{"bond": "S7:N8", "length_angstrom": 1.616}
{"bond": "C2-C9", "length_angstrom": 1.530}
{"bond": "C9-C10", "length_angstrom": 1.532}
{"bond": "C10-C11", "length_angstrom": 1.525}
{"bond": "C11-C12", "length_angstrom": 1.518}
{"bond": "C12-N13", "length_angstrom": 1.457}
{"bond": "N13-C14", "length_angstrom": 1.460}
{"bond": "C14-C15", "length_angstrom": 1.522}
{"bond": "C15-C16", "length_angstrom": 1.547}
{"bond": "C16-N17", "length_angstrom": 1.481}
{"bond": "N8:C4", "length_angstrom": 1.319}
{"bond": "C14-C9", "length_angstrom": 1.540}
{"bond": "N17-C9", "length_angstrom": 1.463}

{"angle": "O1-C2-C3", "value_degrees": 121.8}
{"angle": "O1-C2-C9", "value_degrees": 121.6}
{"angle": "C3-C2-C9", "value_degrees": 116.6}
{"angle": "C2-C3-C4", "value_degrees": 111.0}
{"angle": "C3-C4-N5", "value_degrees": 119.9}
{"angle": "C3-C4-N8", "value_degrees": 123.1}
{"angle": "N5-C4-N8", "value_degrees": 116.9}
{"angle": "C4-N5-N6", "value_degrees": 111.6}
{"angle": "N5-N6-S7", "value_degrees": 108.8}
{"angle": "N6-S7-N8", "value_degrees": 96.7}
{"angle": "S7-N8-C4", "value_degrees": 106.0}
{"angle": "C2-C9-C10", "value_degrees": 106.6}
{"angle": "C2-C9-C14", "value_degrees": 109.6}
{"angle": "C2-C9-N17", "value_degrees": 109.9}